Bonds broken and formed (computed, gas phase, 298.15 K, bond dissociation enthalpies in kcal/mol, ±0.6 kcal/mol)

COCC=CC(=O)CC(C)(C)C + S -> CC(C)(C)CC(=O)C=CS + COC: ΔH 2.9 kcal/mol
  broken: C-C in COCC=CC(=O)CC(C)(C)C 97.9, S-H in S 90.9
  formed: C-S in CC(C)(C)CC(=O)C=CS 89.8, C-H in COC 96.1